Calculated conformers of N#CC/N=C/CN (gas phase, atoms numbered as in the SMILES, hydrogens last, ±0.4 kJ/mol)

| conformer | shape | energy above the lowest (kJ/mol) |
| --- | --- | --- |
| 1 | C2-C3-N4-C5 -119°; N4-C5-C6-N7 -1°; C5-C6-N7-H13 56° | 0.0 |
| 2 | C2-C3-N4-C5 -122°; N4-C5-C6-N7 -127°; C5-C6-N7-H13 74° | 3.0 |
| 3 | C2-C3-N4-C5 -117°; N4-C5-C6-N7 127°; C5-C6-N7-H13 167° | 3.3 |
| 4 | C2-C3-N4-C5 -118°; N4-C5-C6-N7 -115°; C5-C6-N7-H13 57° | 4.9 |
| 5 | C2-C3-N4-C5 180°; N4-C5-C6-N7 0°; C5-C6-N7-H13 56° | 7.2 |